Conformers (computed, isolated molecules, atoms numbered as in the SMILES, hydrogens last, from a machine-learned potential, ±0.1 kcal/mol):

CC(=O)c1ccccc1C(=O)[C@@H]1CC[C@H]2CCCCC[C@H]21

| conformer | shape | energy above the lowest (kcal/mol) |
| --- | --- | --- |
| 1 | C1-C2-C4-C5 -8°; C8-C9-C10-O11 -68°; C9-C10-C12-C13 -69° | 0.00 |
| 2 | C1-C2-C4-C5 10°; C8-C9-C10-O11 61°; C9-C10-C12-C13 -157° | 2.37 |
| 3 | C1-C2-C4-C5 -132°; C8-C9-C10-O11 -144°; C9-C10-C12-C13 -180° | 3.36 |
| 4 | C1-C2-C4-C5 108°; C8-C9-C10-O11 171°; C9-C10-C12-C13 -164° | 3.63 |
| 5 | C1-C2-C4-C5 11°; C8-C9-C10-O11 62°; C9-C10-C12-C13 -161° | 3.72 |

CC(=O)c1ccccc1C(=O)N[C@@H]1[C@@H]2O[C@@H]2[C@H](N)[C@]1(N)C(C)(C)C

| conformer | shape | energy above the lowest (kcal/mol) |
| --- | --- | --- |
| 1 | C1-C2-C4-C5 -138°; C8-C9-C10-O11 -135°; C9-C10-N12-C13 175°; C10-N12-C13-C14 -133°; C16-C17-N18-H37 -36°; hydrogen bond N18-H···O15 2.29 Å | 0.00 |
| 2 | C1-C2-C4-C5 129°; C8-C9-C10-O11 -43°; C9-C10-N12-C13 177°; C10-N12-C13-C14 -130°; C16-C17-N18-H37 -35°; hydrogen bond N18-H···O15 2.29 Å | 0.19 |
| 3 | C1-C2-C4-C5 -25°; C8-C9-C10-O11 -57°; C9-C10-N12-C13 162°; C10-N12-C13-C14 -117°; C16-C17-N18-H37 75° | 0.27 |
| 4 | C1-C2-C4-C5 -75°; C8-C9-C10-O11 145°; C9-C10-N12-C13 -180°; C10-N12-C13-C14 -130°; C16-C17-N18-H37 43° | 1.54 |
| 5 | C1-C2-C4-C5 -31°; C8-C9-C10-O11 -55°; C9-C10-N12-C13 163°; C10-N12-C13-C14 -118°; C16-C17-N18-H37 42° | 2.70 |

CC(=O)c1ccccc1C(=O)Oc1cccc2c1NCCC2

| conformer | shape | energy above the lowest (kcal/mol) |
| --- | --- | --- |
| 1 | C1-C2-C4-C5 70°; C8-C9-C10-O11 21°; C9-C10-O12-C13 -177°; C10-O12-C13-C14 -94°; hydrogen bond N19-H···O3 2.07 Å | 0.00 |
| 2 | C1-C2-C4-C5 -36°; C8-C9-C10-O11 122°; C9-C10-O12-C13 178°; C10-O12-C13-C14 -103°; hydrogen bond N19-H···O3 2.10 Å | 0.36 |
| 3 | C1-C2-C4-C5 40°; C8-C9-C10-O11 44°; C9-C10-O12-C13 171°; C10-O12-C13-C14 -84°; hydrogen bond N19-H···O3 2.00 Å | 0.81 |
| 4 | C1-C2-C4-C5 39°; C8-C9-C10-O11 43°; C9-C10-O12-C13 171°; C10-O12-C13-C14 -78°; hydrogen bond N19-H···O3 1.97 Å | 1.48 |

CC(=O)c1ccccc1[C@@H](C)c1ccccn1

| conformer | shape | energy above the lowest (kcal/mol) |
| --- | --- | --- |
| 1 | C1-C2-C4-C5 33°; C8-C9-C10-C11 -55°; C9-C10-C12-C13 97° | 0.00 |
| 2 | C1-C2-C4-C5 -29°; C8-C9-C10-C11 -78°; C9-C10-C12-C13 90° | 0.66 |
| 3 | C1-C2-C4-C5 -35°; C8-C9-C10-C11 -14°; C9-C10-C12-C13 123° | 0.81 |
| 4 | C1-C2-C4-C5 134°; C8-C9-C10-C11 -6°; C9-C10-C12-C13 -34° | 1.64 |

CC(=O)c1ccccc1[C@@H](O)CN(C)c1ccncn1

| conformer | shape | energy above the lowest (kcal/mol) |
| --- | --- | --- |
| 1 | C1-C2-C4-C5 21°; C8-C9-C10-O11 -28°; C9-C10-O11-H29 130°; C9-C10-C12-N13 167°; C10-C12-N13-C14 -100°; hydrogen bond O11-H···N20 1.88 Å | 0.00 |
| 2 | C1-C2-C4-C5 27°; C8-C9-C10-O11 -31°; C9-C10-O11-H29 100°; C9-C10-C12-N13 -39°; C10-C12-N13-C14 98°; hydrogen bond O11-H···N20 1.89 Å | 0.21 |
| 3 | C1-C2-C4-C5 17°; C8-C9-C10-O11 120°; C9-C10-O11-H29 61°; C9-C10-C12-N13 173°; C10-C12-N13-C14 86°; hydrogen bond O11-H···O3 1.81 Å | 2.29 |
| 4 | C1-C2-C4-C5 12°; C8-C9-C10-O11 123°; C9-C10-O11-H29 63°; C9-C10-C12-N13 55°; C10-C12-N13-C14 -95°; hydrogen bond O11-H···O3 1.80 Å | 2.95 |
| 5 | C1-C2-C4-C5 37°; C8-C9-C10-O11 125°; C9-C10-O11-H29 43°; C9-C10-C12-N13 -49°; C10-C12-N13-C14 106°; hydrogen bond O11-H···O3 1.73 Å | 3.33 |

CC(=O)c1ccccc1/C=N/O

| conformer | shape | energy above the lowest (kcal/mol) |
| --- | --- | --- |
| 1 | C1-C2-C4-C5 23°; C8-C9-C10-N11 24°; C10-N11-O12-H21 -178° | 0.00 |
| 2 | C1-C2-C4-C5 116°; C8-C9-C10-N11 160°; C10-N11-O12-H21 177° | 1.34 |